Tautomeric equilibria (computed, gas phase, 298.15 K, ±0.4 kcal/mol):

tautomer A,tautomer B,ΔH (A to B) (kcal/mol),ΔG (A to B) (kcal/mol),B at equilibrium (%)
N=C(O)CCC(=O)O,NC(O)=CC=C(O)O,30.9,30.3,<1
N=C(O)CCC(=O)O,NC(O)=CCC(=O)O,8.9,8.8,<1
N=C(O)CCC(=O)O,NC(=O)CCC(=O)O,-12.5,-13.0,>99
N=C(O)CCC(=O)O,N=C(O)CC=C(O)O,23.5,23.4,<1
N=C(O)CCCl,NC(O)=CCCl,8.8,8.8,<1
N=C(O)CCCl,NC(=O)CCCl,-11.9,-12.2,>99